Reaction energies, calculated (gas phase, 298.15 K, ±1.7 to 5 kJ/mol)

reaction	type	heat of reaction (kJ/mol)
N#Cc1csc(C(Cl)c2ccccc2)n1 + hydrogen chloride, Cl -> N#Cc1csc(Cc2ccccc2)n1 + chlorine, ClCl	reverse of the chlorination of a saturated carbon	108.2
toluene, Cc1ccccc1 + Cc1nc(C#N)cs1 -> N#Cc1csc(Cc2ccccc2)n1 + methane, C	reverse of the exchange of groups with methane	-10.5
N#Cc1csc(Cc2ccc(Cl)cc2)n1 + hydrogen chloride, Cl -> N#Cc1csc(Cc2ccccc2)n1 + chlorine, ClCl	reverse of the chlorination of the aromatic ring	121.6
N#Cc1nc(Cc2ccccc2)sc1[N+](=O)[O-] + water, O -> N#Cc1csc(Cc2ccccc2)n1 + nitric acid, O[N+](=O)[O-]	reverse of the nitration of the aromatic ring with nitric acid	80.4
CC(=O)c1c([N+](=O)[O-])coc1Cl + hydrogen chloride, Cl -> CC(=O)c1cocc1[N+](=O)[O-] + chlorine, ClCl	reverse of the chlorination of the aromatic ring	101.6
O=C(CCl)c1cocc1[N+](=O)[O-] + hydrogen chloride, Cl -> CC(=O)c1cocc1[N+](=O)[O-] + chlorine, ClCl	reverse of the chlorination of a saturated carbon	106.5
CN=C(C)c1cocc1[N+](=O)[O-] + water, O -> CC(=O)c1cocc1[N+](=O)[O-] + methylamine, CN	reverse of the imine formation with methylamine	10.2
ethane, CC + O=Cc1cocc1[N+](=O)[O-] -> CC(=O)c1cocc1[N+](=O)[O-] + methane, C	reverse of the exchange of groups with methane	-33.4
C=C(C=Cc1sccc1Cl)CO + hydrogen chloride, Cl -> C=C(C=Cc1cccs1)CO + chlorine, ClCl	reverse of the chlorination of the aromatic ring	117.5
C=CC(=C)CO + 2-methylthiophene, Cc1cccs1 -> C=C(C=Cc1cccs1)CO + methane, C	reverse of the exchange of groups with methane	-38.2
C=C(C)CO + 2-vinylthiophene, C=Cc1cccs1 -> C=C(C=Cc1cccs1)CO + methane, C	reverse of the exchange of groups with methane	-35.5
C=C(C=Cc1ccc(Cl)s1)CO + hydrogen chloride, Cl -> C=C(C=Cc1cccs1)CO + chlorine, ClCl	reverse of the chlorination of the aromatic ring	107.0
COc1ccc(C(O)C(O)(O)CCC(=O)O)cc1 -> COc1ccc(C(O)C(=O)CCC(=O)O)cc1 + water, O	reverse of the hydration of the carbonyl group	32.2
CCC(=O)C(O)c1ccc(OC)cc1 + carbon dioxide, O=C=O -> COc1ccc(C(O)C(=O)CCC(=O)O)cc1	reverse of the loss of carbon dioxide	27.0
COC(=O)CCC(=O)C(O)c1ccc(OC)cc1 + water, O -> COc1ccc(C(O)C(=O)CCC(=O)O)cc1 + methanol, CO	reverse of the esterification with methanol	25.6
COc1ccc(C(O)C(=O)CCC(=O)O)cc1[N+](=O)[O-] + water, O -> COc1ccc(C(O)C(=O)CCC(=O)O)cc1 + nitric acid, O[N+](=O)[O-]	reverse of the nitration of the aromatic ring with nitric acid	108.1
CC(O)C(Cl)C(C)(C)C -> CC(O)=CC(C)(C)C + hydrogen chloride, Cl	reverse of the addition of hydrogen chloride to the C=C bond	50.2
CC(C)(C)CC(C)(O)Br -> CC(O)=CC(C)(C)C + hydrogen bromide, Br	reverse of the addition of hydrogen bromide to the C=C bond	62.0
ethane, CC + CC(O)=CC(C)C -> CC(O)=CC(C)(C)C + methane, C	reverse of the exchange of groups with methane	-11.5
CC(O)C(O)C(C)(C)C -> CC(O)=CC(C)(C)C + water, O	reverse of the addition of water to the C=C bond	28.5
N#Cc1nc2ccc(Cc3ccccc3)c(Cl)c2[nH]1 + hydrogen chloride, Cl -> N#Cc1nc2ccc(Cc3ccccc3)cc2[nH]1 + chlorine, ClCl	reverse of the chlorination of the aromatic ring	122.4
Cc1ccc2nc(C#N)[nH]c2c1 + toluene, Cc1ccccc1 -> N#Cc1nc2ccc(Cc3ccccc3)cc2[nH]1 + methane, C	reverse of the exchange of groups with methane	-12.2
N#Cc1nc2ccc(Cc3ccccc3[N+](=O)[O-])cc2[nH]1 + water, O -> N#Cc1nc2ccc(Cc3ccccc3)cc2[nH]1 + nitric acid, O[N+](=O)[O-]	reverse of the nitration of the aromatic ring with nitric acid	120.1
N#Cc1nc2ccc(Cc3cccc([N+](=O)[O-])c3)cc2[nH]1 + water, O -> N#Cc1nc2ccc(Cc3ccccc3)cc2[nH]1 + nitric acid, O[N+](=O)[O-]	reverse of the nitration of the aromatic ring with nitric acid	125.9
CN(C)c1nccc([N+](=O)[O-])c1N(C)C + water, O -> CN(C)c1cccnc1N(C)C + nitric acid, O[N+](=O)[O-]	reverse of the nitration of the aromatic ring with nitric acid	99.2
CN(C)c1nccc(Cl)c1N(C)C + hydrogen chloride, Cl -> CN(C)c1cccnc1N(C)C + chlorine, ClCl	reverse of the chlorination of the aromatic ring	103.7
CN(C)c1ncccc1N(C)CCl + hydrogen chloride, Cl -> CN(C)c1cccnc1N(C)C + chlorine, ClCl	reverse of the chlorination of a saturated carbon	140.8
CN(C)c1cc([N+](=O)[O-])cnc1N(C)C + water, O -> CN(C)c1cccnc1N(C)C + nitric acid, O[N+](=O)[O-]	reverse of the nitration of the aromatic ring with nitric acid	130.9
[C-]#[N+]C(Cl)CCl + hydrogen chloride, Cl -> [C-]#[N+]CCCl + chlorine, ClCl	reverse of the chlorination of a saturated carbon	102.7
[C-]#[N+]CCO + hydrogen chloride, Cl -> [C-]#[N+]CCCl + water, O	reverse of the exchange of chlorine for hydroxyl	-16.0
[C-]#[N+]C=C + hydrogen chloride, Cl -> [C-]#[N+]CCCl	reverse of the loss of hydrogen chloride	-54.7
chloromethane, CCl + [C-]#[N+]CC -> [C-]#[N+]CCCl + methane, C	reverse of the exchange of groups with methane	-8.8